Molecules in contact, computed (gas phase, best geometry found, against the relaxed molecules far apart, ±0.1 kcal/mol)

{"pair": "CC(C)C=S with O=c1cc[nH]c(=O)[nH]1", "interaction_energy_kcal_per_mol": -9.5}
{"pair": "Cl/C=C/C1CC1 with CC=O", "interaction_energy_kcal_per_mol": -4.1}
{"pair": "Oc1ccccn1 with CP", "interaction_energy_kcal_per_mol": -5.0}